Conformers of C1C[C@@H]2OCSC[C@@H]2CN1 (calculated, gas phase, atoms numbered as in the SMILES, hydrogens last, from a machine-learned potential, ±0.1 kcal/mol)

| conformer | shape | energy above the lowest (kcal/mol) |
| --- | --- | --- |
| 1 | differs in other angles | 0.00 |
| 2 | differs in other angles | 1.79 |
| 3 | differs in other angles | 2.74 |
| 4 | differs in other angles | 2.79 |
| 5 | differs in other angles | 2.90 |